Computed conformers of C#CC[C@H](C=C)S/C=C\CO (isolated molecules, atoms numbered as in the SMILES, hydrogens last, ±0.1 kcal/mol):

| conformer | shape | ΔE (kcal/mol) |
| --- | --- | --- |
| 1 | C2-C3-C4-C5 -178°; C3-C4-C5-C6 -10°; C3-C4-S7-C8 56°; C4-S7-C8-C9 -122°; C8-C9-C10-O11 112° | 0.00 |
| 2 | C2-C3-C4-C5 60°; C3-C4-C5-C6 125°; C3-C4-S7-C8 -169°; C4-S7-C8-C9 154°; C8-C9-C10-O11 -134° | 1.32 |
| 3 | C2-C3-C4-C5 -66°; C3-C4-C5-C6 -7°; C3-C4-S7-C8 70°; C4-S7-C8-C9 -172°; C8-C9-C10-O11 -121° | 2.06 |
| 4 | C2-C3-C4-C5 -172°; C3-C4-C5-C6 -10°; C3-C4-S7-C8 65°; C4-S7-C8-C9 -146°; C8-C9-C10-O11 -103° | 2.13 |
| 5 | C2-C3-C4-C5 -68°; C3-C4-C5-C6 -6°; C3-C4-S7-C8 -73°; C4-S7-C8-C9 168°; C8-C9-C10-O11 114° | 2.59 |